Distorted molecules: calculated positions (Å) and forces (eV/Å, ±0.009); atoms in the order of the SMILES, hydrogens last

CC(C)CN(C=O)CP(C)C:

Energy above the relaxed shape: 8.973 eV

atom x y z Fx Fy Fz
C1 2.679 -1.020 -1.628 6.951 4.479 -5.115
C2 1.503 -0.827 -1.023 -5.051 2.218 4.162
C3 0.625 -2.030 -1.336 0.735 -0.287 15.775
C4 0.911 0.503 -1.506 -3.940 -2.344 -0.962
N5 -0.534 0.784 -0.778 9.747 -3.688 -8.386
C6 -1.550 0.722 -1.524 2.771 -2.709 -5.455
O7 -2.571 0.961 -1.115 -10.538 2.755 3.627
C8 -0.354 1.300 0.358 -2.630 4.295 8.951
P9 -0.519 0.013 1.766 5.389 2.976 2.002
C10 -0.571 1.472 3.227 10.958 -11.838 6.070
C11 -2.138 -0.344 1.787 -5.900 1.172 -2.146
H12 3.272 -1.604 -1.170 3.275 -6.237 2.845
H13 2.677 -1.160 -2.670 -0.165 -0.663 -1.355
H14 3.703 -0.324 -1.536 -2.965 0.575 -0.177
H15 1.718 -0.770 0.086 -0.793 -0.039 -0.932
H16 1.124 -2.963 -0.644 -1.230 2.097 -2.873
H17 -0.393 -1.903 -0.595 2.352 -0.249 -2.364
H18 0.383 -2.107 -2.208 -2.435 -1.591 -9.885
H19 1.611 1.308 -1.386 -0.130 0.629 0.093
H20 0.621 0.269 -2.609 0.632 1.005 1.609
H21 -1.548 0.298 -2.551 1.413 0.166 0.068
H22 0.543 1.915 0.488 -0.027 -0.301 0.004
H23 -1.278 2.000 0.525 1.439 -0.708 0.210
H24 -1.248 1.924 2.901 -9.693 8.154 -4.401
H25 -0.864 0.816 4.184 0.120 1.466 -2.044
H26 0.486 1.728 3.521 -1.468 0.776 -0.995
H27 -2.393 -0.948 0.908 0.019 -0.245 0.255
H28 -2.477 -0.824 2.654 -0.098 -1.049 1.238
H29 -2.887 0.527 1.664 1.261 -0.819 0.182

Fc1ccc([C@H]2COO2)cc1:

Energy above the relaxed shape: 7.645 eV

atom x y z Fx Fy Fz
F1 3.776 0.075 -1.676 -4.453 0.385 2.176
C2 2.316 0.096 -0.966 5.655 0.118 -4.018
C3 1.269 -0.211 -1.683 -1.770 -2.245 -7.009
C4 0.024 -0.532 -1.209 9.252 6.654 12.624
C5 -0.121 -0.256 0.313 5.814 0.037 -6.054
C6 -1.408 -0.307 0.827 7.287 -0.046 10.244
C7 -2.348 0.676 0.597 -5.251 -0.447 -0.001
O8 -3.174 -0.555 0.367 -3.396 -1.875 0.425
O9 -1.993 -1.483 0.658 -3.338 -1.037 -1.835
C10 1.135 0.137 0.969 -8.924 -0.571 2.225
C11 2.180 0.378 0.287 10.922 2.090 3.271
H12 1.390 -0.361 -2.842 0.081 0.220 2.301
H13 -0.574 -0.906 -1.733 -9.349 -5.197 -7.570
H14 -1.078 -0.317 2.059 -1.093 0.490 -2.151
H15 -2.424 0.904 -0.351 1.080 2.598 -4.978
H16 -2.991 1.414 1.079 1.101 -0.286 1.477
H17 1.025 0.472 1.981 0.163 -0.276 0.543
H18 3.343 0.645 0.881 -3.781 -0.610 -1.672

COc1ccc(C[C@](O)(OC)B(O)O)cc1:

Energy above the relaxed shape: 9.455 eV

atom x y z Fx Fy Fz
C1 2.254 -3.939 -2.101 0.671 -2.035 0.705
O2 0.848 -3.876 -1.690 0.583 2.412 1.009
C3 0.458 -2.752 -0.738 0.311 -1.599 -6.157
C4 -1.014 -2.455 -0.896 10.996 2.810 4.805
C5 -1.151 -1.427 0.093 -9.485 -6.462 -5.820
C6 -0.314 -0.680 0.636 3.280 4.716 3.440
C7 -1.048 0.477 1.448 11.799 1.394 -0.246
C8 -0.873 1.915 0.677 2.812 -7.323 -3.793
O9 -1.439 1.606 -0.625 -1.215 1.900 0.622
O10 0.504 2.154 0.426 -0.941 -0.189 2.691
C11 0.595 3.395 -0.261 5.073 -6.554 -1.161
B12 -1.520 2.853 1.530 -8.282 5.797 1.782
O13 -1.156 3.625 2.596 4.434 -2.343 -0.903
O14 -2.939 3.241 1.297 0.834 -2.111 -1.611
C15 1.124 -0.938 0.450 -2.461 7.772 4.186
C16 1.574 -1.841 -0.346 -13.698 -2.368 -0.374
H17 2.794 -4.293 -1.185 -0.005 0.598 -0.637
H18 2.328 -4.904 -2.771 -0.301 2.324 0.781
H19 2.849 -3.019 -2.517 -1.847 -1.444 0.477
H20 -1.533 -3.213 -1.227 -3.379 -3.236 -1.679
H21 -2.262 -1.457 0.114 0.422 1.815 1.343
H22 -1.907 0.335 1.875 -5.051 -1.241 1.784
H23 -0.165 0.458 2.336 -2.602 0.849 -1.402
H24 -1.113 0.773 -0.973 0.346 -0.161 0.559
H25 1.646 3.441 -0.358 0.982 1.011 -0.405
H26 0.169 3.121 -1.114 -1.483 -0.043 -4.231
H27 0.169 4.151 0.089 -3.468 6.309 3.791
H28 -0.160 3.334 2.602 -2.162 1.309 0.873
H29 -3.473 2.811 0.534 2.007 0.897 1.930
H30 1.703 -0.050 0.919 -0.300 -1.951 -0.835
H31 2.437 -2.018 -0.410 12.130 -2.851 -1.524

O=C[C@H]1N[C@@H]1c1ccco1:

Energy above the relaxed shape: 6.472 eV

atom x y z Fx Fy Fz
O1 -3.548 -0.654 0.124 -2.514 -0.463 0.466
C2 -2.943 -0.448 -0.882 2.911 -1.636 -0.141
C3 -1.569 0.196 -0.580 -0.368 0.278 -4.286
N4 -1.480 0.961 0.608 2.106 -0.133 -1.090
C5 -0.597 -0.439 0.360 -5.420 2.544 2.141
C6 0.741 -0.054 0.368 1.325 -1.757 -0.418
C7 1.571 1.157 0.425 -2.971 -17.974 -1.097
C8 2.696 0.631 0.214 13.316 -6.566 -2.510
C9 2.765 -0.957 0.040 -6.882 8.162 1.563
O10 1.375 -1.375 0.100 3.159 5.547 0.850
H11 -3.138 -0.995 -1.911 0.011 1.366 1.575
H12 -1.123 0.510 -1.613 -0.361 0.289 2.179
H13 -2.281 0.800 1.191 -0.410 -0.697 0.182
H14 -1.067 -1.133 1.072 0.802 -0.233 -0.619
H15 1.318 1.961 0.500 -5.318 15.828 1.691
H16 3.809 1.140 0.085 -3.211 -1.066 0.532
H17 3.385 -1.676 -0.156 3.825 -3.489 -1.015

O=C1C=C(Cl)C(=O)O1:

Energy above the relaxed shape: 2.830 eV

atom x y z Fx Fy Fz
O1 0.451 -2.542 0.232 0.301 -3.292 0.686
C2 0.056 -1.465 0.097 3.263 5.182 0.739
C3 0.662 -0.107 0.499 9.650 -8.525 9.846
C4 0.022 0.838 0.127 0.846 11.141 1.378
Cl5 0.390 2.527 0.342 -0.395 -0.754 0.002
C6 -0.881 0.401 -0.701 -4.027 -2.488 -3.875
O7 -1.603 0.941 -1.421 -2.586 1.705 -2.237
O8 -0.779 -0.961 -0.717 -5.381 -2.715 -4.003
H9 1.490 -0.036 1.375 -1.671 -0.253 -2.537

CCBCCO:

Energy above the relaxed shape: 0.651 eV

atom x y z Fx Fy Fz
C1 -0.463 -2.546 -0.831 3.055 -3.023 -2.830
C2 -0.087 -1.558 0.157 0.992 2.861 -0.252
B3 0.201 -0.087 -0.399 -1.235 0.131 -0.933
C4 0.934 1.043 0.418 0.551 -2.349 1.503
C5 0.231 2.338 0.390 -1.006 0.318 -0.006
O6 -1.142 2.121 0.846 1.443 -0.670 -0.224
H7 -1.296 -2.315 -1.443 -0.826 0.430 -0.405
H8 -0.599 -3.533 -0.400 -0.354 -0.132 0.134
H9 0.451 -2.777 -1.611 -2.075 0.760 1.678
H10 0.731 -1.821 0.791 0.604 -0.578 0.456
H11 -0.906 -1.393 0.814 -0.931 0.346 0.931
H12 -0.332 0.250 -1.503 0.684 -0.412 1.056
H13 1.980 1.099 0.114 0.059 0.369 -0.523
H14 1.076 0.641 1.453 -0.393 0.529 -0.391
H15 0.230 2.645 -0.647 -0.208 0.503 -0.275
H16 0.719 3.086 1.003 0.011 0.226 0.140
H17 -1.590 2.951 0.813 -0.370 0.691 -0.058

C=Cc1ccc(-c2ccc(F)cc2)[nH]1:

Energy above the relaxed shape: 0.534 eV

atom x y z Fx Fy Fz
C1 3.647 0.782 1.972 0.804 -0.870 -0.664
C2 2.514 1.395 2.310 0.297 1.587 1.909
C3 1.209 1.285 1.728 1.425 -2.332 -1.667
C4 0.034 1.870 2.020 -0.464 1.640 1.304
C5 -0.937 1.400 1.164 -2.414 -1.058 -1.792
C6 -0.390 0.427 0.307 2.272 1.888 2.743
C7 -0.925 -0.402 -0.691 -1.099 -0.924 -2.070
C8 -2.296 -0.741 -0.685 0.305 -0.967 -0.952
C9 -2.858 -1.550 -1.670 3.026 0.488 -1.198
C10 -2.006 -1.980 -2.750 -1.116 0.394 1.989
F11 -2.543 -2.763 -3.670 -0.284 -0.399 -0.670
C12 -0.667 -1.683 -2.797 0.474 0.447 -0.467
C13 -0.162 -0.845 -1.783 0.308 -0.509 -0.166
N14 0.977 0.382 0.669 -2.133 1.385 0.567
H15 3.664 0.037 1.147 0.143 0.628 0.630
H16 4.603 0.975 2.493 -0.862 -0.167 -0.387
H17 2.578 2.111 3.183 -0.201 -0.778 -1.096
H18 -0.113 2.625 2.787 0.110 -0.211 -0.230
H19 -1.997 1.728 1.093 1.078 -0.288 0.217
H20 -2.917 -0.464 0.119 -0.477 0.470 0.870
H21 -3.864 -1.823 -1.668 -1.367 -0.394 0.030
H22 -0.059 -2.022 -3.678 -0.600 0.396 1.165
H23 0.882 -0.568 -1.860 -0.021 0.111 0.084
H24 1.594 -0.289 0.299 0.794 -0.538 -0.151

COC(=O)[C@H]1C=C1CF:

Energy above the relaxed shape: 5.607 eV

atom x y z Fx Fy Fz
C1 -2.776 0.127 1.399 2.025 17.450 -2.508
O2 -1.819 0.457 0.271 -2.390 0.350 0.042
C3 -0.464 0.314 0.530 -9.992 8.119 -20.327
O4 -0.142 -0.056 1.442 9.131 -8.295 20.552
C5 0.206 0.768 -0.747 5.193 -1.667 3.554
C6 1.656 1.281 -0.363 -2.853 -7.994 -3.962
C7 1.674 -0.036 -0.831 -3.930 9.944 2.095
C8 2.171 -1.246 -1.191 -4.611 -6.118 2.148
F9 1.578 -1.805 -2.313 -0.395 0.288 -0.257
H10 -3.716 0.430 1.105 -1.738 0.220 -0.683
H11 -2.594 -0.670 1.616 2.641 -16.408 4.183
H12 -2.403 0.775 2.341 -1.083 -1.156 -2.024
H13 -0.341 1.090 -1.562 -0.771 0.453 -1.488
H14 2.171 2.058 -0.019 1.898 2.866 1.395
H15 3.112 -1.278 -1.362 6.468 0.061 -1.000
H16 1.965 -2.062 -0.310 0.407 1.889 -1.721